Geometry, computed (isolated molecules, Å, at the energy minimum)

CN(C)[C@H]1SCC[C@H]2C[C@H]21, C8H15NS:

25
C8H15NS
C -2.3636 -0.6733 1.6416
N -1.1420 0.0946 1.4722
C -1.4379 1.5062 1.2914
C -0.2704 -0.4740 0.4783
S -0.9761 -0.4362 -1.2384
C 0.3946 -1.3582 -1.9701
C 1.6824 -0.5502 -1.9933
C 2.0684 0.0505 -0.6498
C 1.4924 1.3712 -0.2212
C 1.1131 0.1232 0.5218
H -3.0299 -0.6131 0.7717
H -2.1160 -1.7202 1.8111
H -2.8980 -0.2992 2.5135
H -2.0116 1.7033 0.3755
H -0.5176 2.0806 1.2542
H -2.0243 1.8476 2.1428
H -0.1889 -1.5395 0.7092
H 0.0869 -1.6316 -2.9781
H 0.5213 -2.2797 -1.3980
H 1.5847 0.2436 -2.7352
H 2.4908 -1.2021 -2.3309
H 3.0979 -0.1154 -0.3649
H 0.7444 1.7917 -0.8782
H 2.1313 2.0840 0.2789
H 1.5681 -0.0038 1.4962

Rotational constants (GHz): 1.893, 0.969, 0.764

CN(C)[C@H]1SCC[C@H]2C[C@@H]21, C8H15NS:

25
C8H15NS
C -2.1706 -0.1980 -2.0672
N -0.9752 0.4805 -1.5979
C 0.1218 0.3590 -2.5417
C -0.6654 0.1788 -0.2421
S -0.2213 -1.6903 -0.0128
C 0.5408 -1.8280 1.6636
C 1.4287 -0.6619 2.1481
C 0.6033 0.5497 1.8339
C 0.8278 1.9418 1.3082
C 0.5453 0.8012 0.3603
H -2.9772 -0.0470 -1.3513
H -2.0231 -1.2776 -2.1964
H -2.4709 0.2274 -3.0233
H 0.4780 -0.6721 -2.6493
H -0.2216 0.7125 -3.5124
H 0.9528 0.9863 -2.2294
H -1.5552 0.3619 0.3584
H -0.2701 -1.9610 2.3800
H 1.0976 -2.7631 1.6148
H 2.3801 -0.6394 1.6168
H 1.6299 -0.8077 3.2115
H -0.3902 0.4667 2.2663
H 1.8246 2.3525 1.2355
H 0.0591 2.6585 1.5574
H 1.4511 0.4693 -0.1313

Rotational constants (GHz): 1.777, 0.931, 0.714

COC(=O)N1CCCC[C@H](O[Si](C)(C)C)C1, C11H23NO3Si:

39
C11H23NO3Si
C 2.8731 -3.2972 -1.3668
O 1.4922 -2.9690 -1.5311
C 1.2159 -1.6655 -1.3059
O 2.0677 -0.8499 -1.0076
N -0.0998 -1.3808 -1.4541
C -1.1143 -2.3900 -1.7223
C -2.3771 -2.1815 -0.8900
C -2.1059 -1.8268 0.5733
C -1.9480 -0.3264 0.8164
C -0.7066 0.3176 0.2222
O -0.8300 1.7228 0.3669
Si 0.3591 2.6357 1.0671
C 0.6724 2.0179 2.7996
C -0.3174 4.3640 1.0962
C 1.9262 2.5330 0.0707
C -0.4930 0.0027 -1.2555
H 3.4847 -2.7310 -2.0638
H 2.9419 -4.3594 -1.5729
H 3.1992 -3.0817 -0.3529
H -1.3686 -2.3948 -2.7858
H -0.6804 -3.3560 -1.4855
H -3.0027 -1.4046 -1.3341
H -2.9519 -3.1066 -0.9545
H -1.2233 -2.3669 0.9286
H -2.9436 -2.1732 1.1795
H -2.8151 0.1959 0.4025
H -1.9433 -0.1239 1.8890
H 0.1813 -0.0523 0.7504
H -0.2407 2.0469 3.3959
H 1.0453 0.9924 2.7999
H 1.4200 2.6359 3.2998
H -1.2394 4.4128 1.6760
H -0.5354 4.7121 0.0862
H 0.3993 5.0552 1.5423
H 2.7351 3.0756 0.5639
H 2.2452 1.4980 -0.0662
H 1.7867 2.9711 -0.9190
H 0.2947 0.6484 -1.6362
H -1.4035 0.1994 -1.8221

Rotational constants (GHz): 0.690, 0.300, 0.239

C#CN1CCO[C@H](CO)C1, C7H11NO2:

21
C7H11NO2
C 0.9049 -3.0492 -2.1349
C 0.5355 -2.2250 -1.3343
N 0.1267 -1.3111 -0.4277
C -1.3249 -1.1343 -0.3539
C -1.6435 -0.2497 0.8309
O -0.9775 0.9963 0.7180
C 0.4345 0.8214 0.6882
C 1.0238 2.2111 0.6258
O 0.6351 2.9833 1.7408
C 0.8350 -0.0310 -0.4980
H 1.2436 -3.7913 -2.8121
H -1.7841 -2.1135 -0.2336
H -1.7065 -0.6744 -1.2734
H -2.7083 -0.0324 0.8717
H -1.3404 -0.7482 1.7572
H 0.7483 0.3277 1.6156
H 2.1111 2.1538 0.6409
H 0.7135 2.6870 -0.3099
H -0.3219 2.9151 1.7965
H 0.5905 0.4961 -1.4293
H 1.9049 -0.2314 -0.4784

Rotational constants (GHz): 2.990, 0.788, 0.647

CSc1coc(F)c1C(=O)O, C6H5FO3S:

16
C6H5FO3S
C 1.2178 1.7387 -1.4900
S 1.5926 -0.0271 -1.4759
C 0.8827 -0.5080 0.0452
C 1.5973 -1.0238 1.0712
O 0.7651 -1.4357 2.0891
C -0.4685 -1.1646 1.6787
F -1.4022 -1.4735 2.5296
C -0.5132 -0.5977 0.4446
C -1.7013 -0.1819 -0.2971
O -1.6921 0.4463 -1.3253
O -2.8395 -0.5823 0.3039
H 0.1434 1.8905 -1.5066
H 1.6557 2.1269 -2.4069
H 1.6751 2.2307 -0.6359
H 2.6471 -1.1822 1.2253
H -3.5598 -0.2563 -0.2499

Rotational constants (GHz): 1.365, 0.847, 0.555